Conformers, calculated (gas phase, atoms numbered as in the SMILES, hydrogens last, from a machine-learned potential, ±0.1 kcal/mol):

COC[C@H](N)CS(C)(=O)=O:

conformer	shape	ΔE (kcal/mol)
1	C1-O2-C3-C4 179°; O2-C3-C4-N5 -176°; C3-C4-N5-H17 -64°; C3-C4-C6-S7 -164°; C4-C6-S7-C8 75°; hydrogen bond N5-H···O10 2.24 Å	0.00
2	C1-O2-C3-C4 -176°; O2-C3-C4-N5 65°; C3-C4-N5-H17 -172°; C3-C4-C6-S7 -168°; C4-C6-S7-C8 69°; hydrogen bond N5-H···O9 2.20 Å	0.06
3	C1-O2-C3-C4 172°; O2-C3-C4-N5 61°; C3-C4-N5-H17 70°; C3-C4-C6-S7 -64°; C4-C6-S7-C8 -166°	0.26
4	C1-O2-C3-C4 175°; O2-C3-C4-N5 179°; C3-C4-N5-H17 -63°; C3-C4-C6-S7 59°; C4-C6-S7-C8 -90°; hydrogen bond N5-H···O10 2.18 Å	0.49
5	C1-O2-C3-C4 175°; O2-C3-C4-N5 -63°; C3-C4-N5-H17 -64°; C3-C4-C6-S7 52°; C4-C6-S7-C8 165°; hydrogen bond N5-H···O9 2.25 Å	0.55

C#C[C@H]1CO[C@H](S(N)(=O)=O)[C@H](N(C)/C=C\[C@]2(O)CCOC2)C1:

conformer	shape	ΔE (kcal/mol)
1	O5-C6-S7-N8 47°; C6-S7-N8-H28 73°; C6-C11-N12-C13 -93°; C11-N12-C14-C15 45°; C14-C15-C16-O17 -81°; C2 on C3 axial; S7 on C6 axial; N12 on C11 equatorial	0.00
2	O5-C6-S7-N8 45°; C6-S7-N8-H28 -57°; C6-C11-N12-C13 -95°; C11-N12-C14-C15 -166°; C14-C15-C16-O17 -67°; C2 on C3 axial; S7 on C6 axial; N12 on C11 equatorial	0.07
3	O5-C6-S7-N8 158°; C6-S7-N8-H28 98°; C6-C11-N12-C13 77°; C11-N12-C14-C15 -174°; C14-C15-C16-O17 -76°; C2 on C3 axial; S7 on C6 axial; N12 on C11 equatorial	1.03
4	O5-C6-S7-N8 45°; C6-S7-N8-H28 -58°; C6-C11-N12-C13 64°; C11-N12-C14-C15 -167°; C14-C15-C16-O17 -78°; C2 on C3 axial; S7 on C6 axial; N12 on C11 equatorial	1.90
5	O5-C6-S7-N8 50°; C6-S7-N8-H28 -100°; C6-C11-N12-C13 -87°; C11-N12-C14-C15 179°; C14-C15-C16-O17 -47°; C2 on C3 axial; S7 on C6 axial; N12 on C11 equatorial	2.03